# Reaction enthalpies from bond strengths (computed, isolated molecules, 298.15 K, bond dissociation enthalpies in kJ/mol, from a machine-learned potential, ±2 kJ/mol)

CC(=O)OCC(=O)C=CCCN + Br → CC(=O)OCC(=O)Br + C=CCCN
Broken: C-C in CC(=O)OCC(=O)C=CCCN 408.9, Br-H in Br 364.7
Formed: C-Br in CC(=O)OCC(=O)Br 290.2, C-H in C=CCCN 464.9
ΔH = 773.6 - 755.1 = 18.5 kJ/mol

NCc1csc(S)n1 + ClCl → Sc1nc(Cl)cs1 + NCCl
Broken: C-C in NCc1csc(S)n1 416.3, Cl-Cl in ClCl 242.0
Formed: C-Cl in Sc1nc(Cl)cs1 404.8, C-Cl in NCCl 342.8
ΔH = 658.3 - 747.6 = -89.3 kJ/mol

O=CC(O)C(O)CO + [H][H] → C=O + OCC(O)CO
Broken: C-C in O=CC(O)C(O)CO 334.2, H-H in [H][H] 435.4
Formed: C-H in C=O 368.5, C-H in OCC(O)CO 391.8
ΔH = 769.6 - 760.3 = 9.3 kJ/mol